Conformers of C#C[C@@H]1CCC(=O)[C@@H](C(C)C)C1 (computed, gas phase, atoms numbered as in the SMILES, hydrogens last, machine-learned potential, ±0.1 kcal/mol):

conformer  shape               energy above the lowest (kcal/mol)
1          C6-C8-C9-C10 -161°  0.00
2          C6-C8-C9-C10 -70°   0.10
3          C6-C8-C9-C10 -63°   0.79
4          C6-C8-C9-C10 -164°  3.40